A molecule relaxed and distorted: calculated positions (Å); atoms in the order of the SMILES, hydrogens last

C/C=C/C=N/CCl

Relaxed:
15
positions
C 0.48 -2.45 -1.70
C -0.16 -1.37 -0.90
C 0.49 -0.34 -0.35
C -0.20 0.68 0.42
N 0.43 1.66 0.94
C -0.38 2.60 1.67
Cl 0.04 2.54 3.40
H 0.31 -3.43 -1.24
H 1.55 -2.29 -1.80
H 0.04 -2.50 -2.70
H -1.24 -1.44 -0.75
H 1.56 -0.22 -0.47
H -1.28 0.56 0.54
H -1.45 2.40 1.60
H -0.16 3.61 1.33

3.07 eV higher:
15
positions
C 0.41 -2.44 -1.76
C -0.08 -1.28 -0.89
C 0.55 -0.34 -0.39
C -0.16 0.67 0.39
N 0.42 1.60 1.00
C -0.43 2.67 1.55
Cl -0.11 2.54 3.51
H 0.33 -3.41 -1.30
H 1.58 -2.28 -1.88
H 0.15 -2.46 -2.74
H -1.27 -1.44 -0.74
H 1.59 -0.30 -0.59
H -1.33 0.50 0.54
H -1.40 2.38 1.61
H -0.27 3.52 1.44